Electron affinities of radicals (calculated, gas phase, 298.15 K, machine-learned potential, ±0.5 kcal/mol)

radical	anion	electron affinity (kcal/mol)
[O]B(OC(F)(F)F)c1nonc1OC(F)(F)F	[O-]B(OC(F)(F)F)c1nonc1OC(F)(F)F	110.6
[CH2]C(=O)OCC(Br)CO	[CH2-]C(=O)OCC(Br)CO	55.5
CC(=O)OCC(Br)C[O]	CC(=O)OCC(Br)C[O-]	59.6
[NH]c1nc(=O)[nH]cc1-c1ccc(F)cc1	[NH-]c1nc(=O)[nH]cc1-c1ccc(F)cc1	82.2
NC1=NC(=O)[N]C=C1c1ccc(F)cc1	Nc1nc(=O)[n-]cc1-c1ccc(F)cc1	74.3
[NH]CCOC(=O)NCS	[NH-]CCOC(=O)NCS	26.3
NCCOC(=O)[N]CS	NCCOC(=O)[N-]CS	72.9
NCCOC(=O)NC[S]	NCCOC(=O)NC[S-]	58.9
CON1CCC([O])CC1=O	CON1CCC([O-])CC1=O	58.2
CON1CCC(O)[CH]C1=O	CON1CCC(O)[CH-]C1=O	50.0
CC(C)(Cl)c1c([N]C(=O)c2ccnnn2)ccc2c1CCCC2	CC(C)(Cl)c1c([N-]C(=O)c2ccnnn2)ccc2c1CCCC2	75.8